Computed bonds broken and formed (isolated molecules, 298.15 K, bond dissociation enthalpies in kcal/mol, ±0.5 kcal/mol):

COC(CO)CC(C)=O + hydrogen sulfide (S) -> CC(=O)CS + COCCO; broken C-C in COC(CO)CC(C)=O 81.0, S-H in hydrogen sulfide (S) 90.9; formed C-S in CC(=O)CS 68.3, C-H in COCCO 95.9; ΔH 171.9 - 164.2 = 7.7 kcal/mol

COC(=O)c1cnccc1SC + chlorine (ClCl) -> COC(=O)c1cnc(Cl)cc1SC + hydrogen chloride (Cl); broken C-H in COC(=O)c1cnccc1SC 107.5, Cl-Cl in chlorine (ClCl) 57.8; formed C-Cl in COC(=O)c1cnc(Cl)cc1SC 89.9, H-Cl in hydrogen chloride (Cl) 103.0; ΔH 165.3 - 192.9 = -27.6 kcal/mol

CC(C)N(C)C + hydrogen bromide (Br) -> CN(C)C(C)(C)Br + hydrogen ([H][H]); broken C-H in CC(C)N(C)C 91.5, Br-H in hydrogen bromide (Br) 87.2; formed C-Br in CN(C)C(C)(C)Br 71.0, H-H in hydrogen ([H][H]) 104.1; ΔH 178.7 - 175.1 = 3.6 kcal/mol

CNC1CCCC(OC)C1 + chloromethane (CCl) -> COC1CCCC(C)C1 + CNCl; broken C-N in CNC1CCCC(OC)C1 82.5, C-Cl in chloromethane (CCl) 83.6; formed C-C in COC1CCCC(C)C1 89.1, N-Cl in CNCl 59.5; ΔH 166.1 - 148.6 = 17.5 kcal/mol